# Calculated bond lengths and angles (isolated molecules, atoms numbered as in the SMILES, hydrogens last)

## CC(C)(C)[C@@H]1CN(F)CCO1

bond: length (Å)
- C1-C2: 1.528
- C2-C3: 1.529
- C2-C4: 1.528
- C2-C5: 1.533
- C5-C6: 1.524
- C6-N7: 1.464
- N7-F8: 1.447
- N7-C9: 1.461
- C9-C10: 1.515
- C10-O11: 1.416
- O11-C5: 1.424

angle: value (degrees)
- C1-C2-C3: 109.1
- C1-C2-C4: 109.8
- C1-C2-C5: 111.5
- C3-C2-C4: 108.8
- C3-C2-C5: 108.1
- C4-C2-C5: 109.4
- C2-C5-C6: 114.7
- C2-C5-O11: 108.3
- C6-C5-O11: 109.0
- C5-C6-N7: 114.0
- C6-N7-F8: 104.0
- C6-N7-C9: 111.1
- F8-N7-C9: 103.9
- N7-C9-C10: 113.2

## CC(C)(C)[C@@H]1CN(N)CCO1

bond: length (Å)
- C1-C2: 1.528
- C2-C3: 1.528
- C2-C4: 1.529
- C2-C5: 1.534
- C5-C6: 1.523
- C6-N7: 1.459
- N7-N8: 1.424
- N7-C9: 1.453
- C9-C10: 1.513
- C10-O11: 1.415
- O11-C5: 1.420

angle: value (degrees)
- C1-C2-C3: 109.8
- C1-C2-C4: 108.7
- C1-C2-C5: 109.5
- C3-C2-C4: 109.1
- C3-C2-C5: 111.6
- C4-C2-C5: 108.1
- C2-C5-C6: 115.3
- C2-C5-O11: 108.1
- C6-C5-O11: 109.3
- C5-C6-N7: 109.7
- C6-N7-N8: 112.0
- C6-N7-C9: 109.8
- N8-N7-C9: 108.1
- N7-C9-C10: 108.9

## CC(C)(C)N1CCO[C@@H](C#N)C1

bond: length (Å)
- C1-C2: 1.528
- C2-C3: 1.531
- C2-C4: 1.528
- C2-N5: 1.483
- N5-C6: 1.458
- C6-C7: 1.514
- C7-O8: 1.424
- O8-C9: 1.407
- C9-C10: 1.483
- C10#N11: 1.156
- C9-C12: 1.524
- C12-N5: 1.452

angle: value (degrees)
- C1-C2-C3: 109.5
- C1-C2-C4: 107.6
- C1-C2-N5: 108.5
- C3-C2-C4: 109.6
- C3-C2-N5: 113.0
- C4-C2-N5: 108.5
- C2-N5-C6: 115.4
- C2-N5-C12: 114.7
- C6-N5-C12: 108.0
- N5-C6-C7: 109.2
- C6-C7-O8: 111.4
- C7-O8-C9: 111.3
- O8-C9-C10: 111.1
- O8-C9-C12: 111.7

## CC(C)(C)N1CCO[C@@H](C(F)(F)F)C1

bond: length (Å)
- C1-C2: 1.528
- C2-C3: 1.528
- C2-C4: 1.532
- C2-N5: 1.485
- N5-C6: 1.459
- C6-C7: 1.514
- C7-O8: 1.419
- O8-C9: 1.404
- C9-C10: 1.515
- C10-F11: 1.334
- C10-F12: 1.331
- C10-F13: 1.342
- C9-C14: 1.520
- C14-N5: 1.458

angle: value (degrees)
- C1-C2-C3: 107.6
- C1-C2-C4: 109.3
- C1-C2-N5: 108.6
- C3-C2-C4: 109.4
- C3-C2-N5: 108.6
- C4-C2-N5: 113.2
- C2-N5-C6: 114.8
- C2-N5-C14: 114.2
- C6-N5-C14: 108.0
- N5-C6-C7: 109.3
- C6-C7-O8: 111.3
- C7-O8-C9: 110.0
- O8-C9-C10: 106.7
- O8-C9-C14: 111.8